Computed vibrations (isolated molecules, harmonic):

FC(F)(F)[C@@H]1C[C@@H]1/C=C/c1cccs1, C10H9F3S

Vibrational wavenumbers, cm⁻¹: 14, 33, 51, 85, 100, 157, 218, 236, 277, 294, 347, 414, 433, 494, 513, 534, 583, 591, 614, 682, 704, 761, 771, 787, 830, 852, 857, 873, 887, 917, 952, 979, 1027, 1062, 1067, 1080, 1095, 1135, 1148, 1178, 1190, 1200, 1234, 1274, 1295, 1311, 1341, 1393, 1424, 1456, 1468, 1509, 1566, 1696, 3148, 3156, 3164, 3188, 3196, 3210, 3225, 3251, 3257
Zero-point energy: 441.3 kJ/mol
Entropy at 298.15 K (vibrations below 60 cm^-1 counted as 60): 477.7 J/(mol K)
Rotational constants (GHz): 1.500, 0.246, 0.229

COC/C=C/C(=O)CC(C)=O, C8H12O3

Vibrational wavenumbers, cm⁻¹: 33, 54, 71, 78, 120, 129, 144, 168, 218, 230, 258, 334, 375, 475, 482, 531, 556, 639, 674, 786, 839, 868, 916, 951, 1010, 1030, 1046, 1054, 1079, 1141, 1176, 1188, 1225, 1237, 1270, 1273, 1284, 1316, 1342, 1401, 1424, 1472, 1480, 1481, 1487, 1501, 1502, 1520, 1695, 1723, 1772, 2963, 2987, 2999, 3044, 3057, 3082, 3116, 3149, 3152, 3168, 3174, 3208
Zero-point energy: 497.4 kJ/mol
Entropy at 298.15 K (vibrations below 60 cm^-1 counted as 60): 473.0 J/(mol K)
Rotational constants (GHz): 2.038, 0.500, 0.435

O=[N+]([O-])Cc1nnns1, C2H2N4O2S

Vibrational wavenumbers, cm⁻¹: 38, 50, 150, 257, 316, 398, 524, 585, 620, 662, 711, 729, 784, 928, 954, 987, 1042, 1219, 1269, 1289, 1336, 1404, 1467, 1480, 1624, 3090, 3183
Zero-point energy: 162.1 kJ/mol
Entropy at 298.15 K (vibrations below 60 cm^-1 counted as 60): 371.4 J/(mol K)
Rotational constants (GHz): 3.826, 0.963, 0.794